## Calculated proton affinities (isolated molecules, 298.15 K, ±0.02 eV)

### O=CC=CC(O)F

ion formed: atom | proton affinity (eV)
OC(F)C=CC=[OH+]: O | 8.438

### O=[N+]([O-])COCOCS

O=[N+]([O-])COC[OH+]CS: O | 8.348
O=[N+]([O-])COCOC[SH2+]: S | 8.169
O=[N+]([O-])C[OH+]COCS: O | 7.939

### CC(=O)CNC(=O)C(N)C1CCC1

CC(=O)CNC(=O)C([NH3+])C1CCC1: N | 9.898
CC(=O)CNC(=[OH+])C(N)C1CCC1: O | 9.846

### CC(C)(C)[SiH2]OCO

CC(C)(C)[SiH2][OH+]CO: O | 8.386

### C#CC1CC(CO)C(=O)O1

C#CC1CC(CO)C(=[OH+])O1: O | 8.951
C#CC1CC(CO)C(=O)[OH+]1: O | 7.978

### C=C(O)COC=CB(O)O

C=C(O)C[OH+]C=CB(O)O: O | 8.747
C=C(O)COC=CB(O)[OH2+]: O | 8.722
C=C([OH2+])COC=CB(O)O: O | 8.002

### CC(=O)OCOC(=O)CBr

CC(=O)OCOC(=[OH+])CBr: O | 8.709
CC(=[OH+])OCOC(=O)CBr: O | 8.661
CC(=O)[OH+]COC(=O)CBr: O | 7.769

### CC(=O)Oc1cccnc1N

CC(=O)Oc1ccc[nH+]c1N: N | 9.821
CC(=O)Oc1cccnc1[NH3+]: N | 9.302